Electron affinities of radicals (calculated, isolated molecules, 298.15 K, ±2 kJ/mol):

radical,anion,electron affinity (kJ/mol)
CC(=O)[C]1C=CC1,CC(=O)[C-]1C=CC1,150
[CH2]C(=O)C1C=CC1,[CH2-]C(=O)C1C=CC1,183
C#CN1CC([N+](=O)[O-])[CH]C1=O,C#CN1CC([N+](=O)[O-])[CH-]C1=O,272
[C]#CCc1ccc(F)cc1,[C-]#CCc1ccc(F)cc1,295
[C]#CN1CC([N+](=O)[O-])CC1=O,[C-]#CN1CC([N+](=O)[O-])CC1=O,312